## Calculated enthalpies of isomers (gas phase, 298.15 K)

### C9H14O2 (±0.009 eV)

| isomer | ΔH relative to the lowest isomer listed (eV) |
| --- | --- |
| COC/C(=C\[C@@H]1CO1)C1CC1 | 0.000 |
| COC/C(=C/[C@@H]1CO1)C1CC1 | 0.000 |

### C14H18F3NO (±0.04 eV)

| isomer | ΔH relative to the lowest isomer listed (eV) |
| --- | --- |
| FC(F)(F)O[C@@H]1CCCC[C@@H](Cc2ccncc2)C1 | 0.000 |
| FC(F)(F)OC[C@@H](c1ccccc1)C1CCNCC1 | 0.093 |
| CN(c1ccc(OC(F)(F)F)cc1)C1CCCCC1 | 0.282 |
| C[C@@]1(C(F)(F)F)CCCCc2cc(O)cc(CN)c21 | 0.294 |
| O[C@@](c1ccccc1)([C@@H]1CCCNCC1)C(F)(F)F | 0.333 |

### C6H11NO2 (±0.018 eV)

| isomer | ΔH relative to the lowest isomer listed (eV) |
| --- | --- |
| NC/C=C/CCC(=O)O | 0.000 |
| CC(=O)N/C=C\CCO | 0.041 |
| COC(=O)/C=C/CCN | 0.363 |
| COC(=O)C/C=C/CN | 0.465 |
| N[C@@H](C=O)/C=C\CCO | 1.025 |
| COC[C@@H](C=O)/C=C\N | 1.222 |
| CN(C)[C@@H](C=O)/C=C\O | 1.246 |
| CO[C@@H](C=O)/C=C/CN | 1.609 |

### C8H9NO4 (±0.01 eV)

| isomer | ΔH relative to the lowest isomer listed (eV) |
| --- | --- |
| N#CCCC(=O)/C=C(\O)CC(=O)O | 0.000 |
| N#CCCC(=O)/C=C(/O)CC(=O)O | 0.211 |